Calculated deprotonation enthalpies (isolated molecules, 298.15 K, ±0.6 kcal/mol)

**C#CC(O)C(=O)OCC(F)(F)F**

ion formed: atom, deprotonation enthalpy (kcal/mol)
- C#C[C-](O)C(=O)OCC(F)(F)F: C, 345.7
- C#CC([O-])C(=O)OCC(F)(F)F: O, 353.7
- [C-]#CC(O)C(=O)OCC(F)(F)F: C, 362.8

**CC(=O)OCN(C)C(=O)CC(C)(C)C**

- [CH2-]C(=O)OCN(C)C(=O)CC(C)(C)C: C, 360.2
- CC(=O)OCN(C)C(=O)[CH-]C(C)(C)C: C, 364.2